## Electron affinities of radicals (calculated, isolated molecules, 298.15 K, machine-learned potential, ±0.5 kcal/mol)

| radical | anion | electron affinity (kcal/mol) |
| --- | --- | --- |
| COCSSC[CH]C#N | COCSSC[CH-]C#N | 46.3 |
| CCCSSC[CH]C#N | CCCSSC[CH-]C#N | 47.6 |
| COC(=O)[CH]SSC | COC(=O)[CH-]SSC | 52.3 |
| CCSS[CH]C(=O)O | CCSS[CH-]C(=O)O | 55.1 |
| COC(=O)[CH]SSCF | COC(=O)[CH-]SSCF | 58.0 |
| COCSS[CH]C=O | COCSS[CH-]C=O | 59.0 |
| CCSSCC([O])=O | CCSSCC(=O)[O-] | 87.6 |